Geometry, calculated (isolated molecules, Å, at the energy minimum):

27
C9H16S2
S -1.283 3.193 0.629
H -1.428 -0.931 -0.170
H -2.305 0.472 -1.955
H 0.486 2.652 2.061
C -0.755 -0.192 -0.623
S -2.651 1.909 -0.139
C 0.225 0.261 0.476
C -0.018 -0.864 -1.789
H 1.887 -0.518 1.589
H -0.975 1.619 -1.786
H 2.538 -0.760 -0.799
H 0.037 0.317 2.626
H -1.496 0.348 1.791
H 2.537 -2.320 0.008
H 0.592 -0.108 -2.294
H 0.277 -2.802 -0.904
C -0.479 0.741 1.760
H 0.831 1.081 0.069
H -0.750 -1.213 -2.521
C 0.882 -2.009 -1.351
C -1.607 0.916 -1.241
H 0.581 -1.663 1.357
C 1.169 -0.888 0.854
H 1.386 -2.441 -2.217
C 1.892 -1.509 -0.330
C -0.523 2.242 1.986
H -1.052 2.466 2.912

Structure: C1CC[C@@H]2CSSCC[C@H]2C1